## Tautomers (computed, gas phase, 298.15 K, machine-learned potential, ±1.9 kJ/mol)

tautomer A: tautomer B | ΔH (A to B) (kJ/mol) | ΔG (A to B) (kJ/mol)
CC#Cc1cc[nH]c(=O)c1: CC#Cc1ccnc(O)c1 | -3 | -3